Distorted molecules, calculated positions (Å) and forces (eV/Å, ±0.009). Atoms in the order of the SMILES, hydrogens last

# B(Cc1ccccc1)C1CC1

Energy above the relaxed shape: 0.447 eV

atom x y z Fx Fy Fz
B1 0.118 -1.044 -1.495 0.024 -0.654 -0.971
C2 1.418 -0.821 -0.660 0.278 0.727 -1.186
C3 1.311 0.048 0.511 -0.318 1.789 2.153
C4 1.667 1.430 0.468 -0.388 -2.264 -0.820
C5 1.477 2.222 1.561 0.827 1.764 0.236
C6 0.987 1.698 2.740 -0.740 2.254 2.254
C7 0.552 0.391 2.833 1.087 1.021 -1.014
C8 0.754 -0.406 1.742 0.051 -1.549 -2.070
C9 -1.262 -0.520 -1.180 -0.462 0.820 0.616
C10 -2.445 -1.424 -1.489 -0.381 -0.874 -0.296
C11 -2.235 -0.230 -2.352 -1.038 0.388 2.231
H12 0.198 -1.746 -2.498 0.077 0.309 0.446
H13 1.786 -1.786 -0.409 0.392 -1.042 0.324
H14 2.186 -0.417 -1.356 -0.345 -0.210 0.218
H15 2.071 1.809 -0.450 0.146 0.277 -0.228
H16 1.799 3.290 1.483 -0.441 -1.024 0.312
H17 0.862 2.416 3.638 0.227 -1.358 -1.544
H18 0.147 0.034 3.719 -0.680 -0.675 1.359
H19 0.441 -1.458 1.749 0.090 0.370 0.208
H20 -1.407 0.103 -0.286 0.024 -0.205 -0.521
H21 -2.240 -2.438 -1.893 -0.095 0.949 0.214
H22 -3.268 -1.411 -0.776 0.287 0.094 -0.173
H23 -2.927 0.626 -2.240 0.632 -0.678 0.023
H24 -1.885 -0.397 -3.308 0.745 -0.232 -1.770

# CC(C)(C)CC[C@@H](Cl)Br

Energy above the relaxed shape: 0.461 eV

atom x y z Fx Fy Fz
C1 -0.026 -1.489 -1.754 -0.026 -0.312 0.567
C2 -0.535 -0.589 -0.612 1.818 0.933 -0.740
C3 -1.425 0.527 -1.221 -0.456 -0.696 1.927
C4 -1.267 -1.389 0.411 1.368 -0.692 0.957
C5 0.768 0.000 0.026 -1.436 4.227 -1.930
C6 0.504 1.041 1.183 0.929 -0.767 -1.719
C7 1.797 1.528 1.790 -0.481 0.738 -0.702
Cl8 2.710 2.499 0.605 0.049 0.010 0.102
Br9 1.401 2.605 3.344 0.101 0.034 0.204
H10 -0.837 -2.011 -2.234 -0.420 -0.208 -0.172
H11 0.508 -0.948 -2.525 0.077 0.352 -0.031
H12 0.658 -2.248 -1.361 -0.069 0.046 -0.006
H13 -0.895 1.155 -1.895 0.549 0.417 -0.614
H14 -1.799 1.163 -0.377 -0.001 -0.469 -0.880
H15 -2.261 0.047 -1.742 0.039 0.289 0.149
H16 -2.067 -1.863 -0.049 -1.692 -1.045 -0.775
H17 -0.622 -2.186 0.852 -0.324 0.532 -0.369
H18 -1.657 -0.823 1.234 -0.156 0.539 0.361
H19 1.426 -0.722 0.337 1.387 -2.091 0.936
H20 1.327 0.580 -0.804 -0.816 -0.883 1.145
H21 -0.020 0.521 1.937 -0.812 -0.309 1.021
H22 -0.068 1.893 0.808 0.022 -0.143 0.197
H23 2.453 0.744 2.086 0.349 -0.503 0.372

# CN(C)CSC(=O)CO

Energy above the relaxed shape: 0.358 eV

atom x y z Fx Fy Fz
C1 -1.374 -0.172 -2.392 -2.151 2.754 2.174
N2 -0.050 0.153 -1.915 0.110 -1.769 -0.545
C3 0.602 -1.098 -1.464 -0.280 1.443 -0.249
C4 0.007 1.200 -0.985 0.064 0.946 0.313
S5 -0.880 0.908 0.631 -0.222 -0.061 0.181
C6 0.471 0.378 1.634 -1.555 0.313 1.297
O7 1.601 0.334 1.272 1.816 -0.260 -0.534
C8 0.108 0.029 3.113 -0.458 0.022 -2.301
O9 1.210 -0.313 3.821 1.744 -0.440 0.453
H10 -1.868 0.785 -2.768 0.576 -1.147 0.385
H11 -1.408 -0.864 -3.166 0.401 -1.265 -1.264
H12 -2.059 -0.544 -1.537 0.914 0.336 -1.090
H13 0.654 -1.775 -2.282 -0.058 -0.530 -0.650
H14 1.584 -0.846 -1.161 1.065 0.105 0.346
H15 0.101 -1.560 -0.632 -0.490 -0.237 0.458
H16 -0.488 2.113 -1.384 0.443 -0.653 0.226
H17 1.050 1.400 -0.684 -0.522 -0.012 -0.206
H18 -0.373 0.882 3.523 -0.585 0.806 0.443
H19 -0.609 -0.778 3.024 -0.304 -0.345 0.255
H20 1.981 -0.274 3.221 -0.507 -0.002 0.305

# C=C(C)CC(=O)O[C@@H](C)Cc1ccccc1

Energy above the relaxed shape: 0.718 eV

atom x y z Fx Fy Fz
C1 1.490 2.726 -0.931 0.844 1.459 0.617
C2 0.853 1.791 -1.585 -2.470 -0.842 -0.899
C3 -0.677 1.780 -1.665 0.879 -1.431 0.430
C4 1.517 0.651 -2.302 -0.102 -0.001 0.537
C5 0.992 -0.686 -1.831 -0.253 -1.691 -0.588
O6 0.516 -1.561 -2.542 0.446 1.188 0.587
O7 1.158 -0.841 -0.514 1.042 1.031 0.506
C8 0.747 -2.035 0.138 -3.826 0.557 -1.537
C9 1.704 -3.105 0.064 1.181 -1.466 -2.159
C10 0.312 -1.692 1.523 2.517 2.144 1.024
C11 -0.684 -0.591 1.629 -1.530 -0.140 -0.810
C12 -0.345 0.738 1.849 0.876 -0.339 0.512
C13 -1.301 1.728 1.919 0.669 2.765 -0.027
C14 -2.624 1.441 1.662 -1.440 0.037 0.084
C15 -3.035 0.126 1.413 2.357 -0.339 -0.073
C16 -2.041 -0.879 1.363 -0.445 0.029 0.379
H17 2.565 2.688 -0.892 0.241 0.140 0.151
H18 0.998 3.607 -0.487 0.186 -0.721 -0.193
H19 -1.047 1.699 -2.673 0.022 -0.008 -0.492
H20 -1.093 2.636 -1.208 -0.398 1.009 0.482
H21 -1.074 0.899 -1.112 0.250 0.446 -0.299
H22 2.582 0.720 -2.106 0.221 -0.266 -0.101
H23 1.328 0.676 -3.365 -0.005 0.168 -0.259
H24 -0.179 -2.309 -0.419 0.458 -0.239 0.276
H25 2.612 -2.823 0.502 1.438 0.369 0.856
H26 1.360 -4.009 0.522 -0.353 -0.428 0.386
H27 1.939 -3.355 -0.997 -0.268 0.181 0.687
H28 1.260 -1.334 2.043 -1.001 -0.511 -0.259
H29 -0.012 -2.564 2.020 -0.440 -1.068 0.525
H30 0.695 0.986 2.023 -0.025 0.012 -0.052
H31 -0.973 2.846 2.095 -0.697 -2.445 -0.297
H32 -3.383 2.231 1.679 0.398 -0.265 0.027
H33 -4.028 -0.157 1.201 -1.039 0.032 -0.106
H34 -2.353 -1.921 1.167 0.268 0.636 0.088

# C#C[C@@H]1NC(=O)[C@H]1CCl

Energy above the relaxed shape: 0.266 eV

atom x y z Fx Fy Fz
C1 2.399 -0.791 -1.821 0.183 0.110 -0.162
C2 1.353 -0.409 -1.374 -1.275 -0.030 0.733
C3 0.032 -0.043 -0.780 2.015 -0.043 -1.349
N4 -0.192 1.403 -0.804 0.051 -1.510 3.368
C5 -0.346 1.458 0.614 -1.017 1.620 -1.897
O6 -0.719 2.373 1.303 0.533 -0.805 0.127
C7 -0.022 -0.030 0.749 -0.833 0.480 0.116
C8 -1.053 -0.869 1.454 -0.367 -0.073 -1.594
Cl9 -2.672 -0.697 0.668 0.292 -0.027 0.286
H10 3.320 -1.040 -2.259 0.424 -0.182 -0.156
H11 -0.718 -0.641 -1.266 -0.574 -0.132 -0.014
H12 -0.357 2.042 -1.526 -0.283 0.826 -0.975
H13 0.912 -0.143 1.242 0.963 -0.312 0.197
H14 -0.817 -1.915 1.412 0.146 -0.396 -0.053
H15 -1.145 -0.568 2.453 -0.260 0.474 1.374

# CSC/C(O)=C/c1ccc(C#N)cc1

Energy above the relaxed shape: 0.155 eV

atom x y z Fx Fy Fz
C1 -2.422 -2.815 1.252 -0.035 -0.009 0.021
S2 -2.625 -3.252 -0.484 0.009 0.001 -0.086
C3 -2.383 -1.618 -1.223 -0.207 -0.353 -2.266
C4 -1.023 -1.060 -0.926 -0.043 -0.069 -0.103
O5 0.008 -1.919 -1.112 -0.002 -0.027 0.012
C6 -0.845 0.210 -0.524 -0.024 0.027 -0.002
C7 0.397 0.910 -0.214 0.004 -0.017 0.008
C8 0.302 2.217 0.285 0.021 0.021 0.002
C9 1.429 2.951 0.612 -0.026 0.001 -0.006
C10 2.693 2.385 0.442 0.019 0.022 0.011
C11 3.868 3.135 0.777 -0.063 -0.035 -0.023
N12 4.815 3.743 1.047 0.049 0.028 0.016
C13 2.809 1.087 -0.059 0.006 -0.029 -0.006
C14 1.676 0.358 -0.384 0.002 0.004 -0.009
H15 -1.443 -2.376 1.429 0.021 0.011 0.004
H16 -3.202 -2.123 1.561 0.011 -0.009 0.001
H17 -2.512 -3.737 1.822 -0.002 0.023 -0.024
H18 -2.508 -1.798 -2.403 0.263 0.388 2.535
H19 -3.159 -0.931 -0.893 -0.018 -0.005 -0.088
H20 -0.370 -2.813 -1.137 0.014 0.027 -0.006
H21 -1.751 0.793 -0.420 0.006 0.002 -0.004
H22 -0.676 2.661 0.417 0.000 -0.005 0.000
H23 1.339 3.957 0.994 0.001 -0.006 0.004
H24 3.790 0.655 -0.195 -0.007 0.004 0.002
H25 1.780 -0.641 -0.775 0.001 0.005 0.005

# NCBCCF

Energy above the relaxed shape: 5.290 eV

atom x y z Fx Fy Fz
N1 -1.343 -1.700 0.507 -13.299 9.315 11.464
C2 -1.029 -0.672 1.504 3.201 1.280 -10.233
B3 -0.147 0.514 0.789 1.985 0.015 -2.454
C4 0.210 0.435 -0.918 -0.420 -0.940 1.788
C5 1.495 1.060 -1.401 -3.380 4.613 12.765
F6 2.534 0.510 -0.731 1.120 -0.897 0.499
H7 -2.014 -2.265 1.093 0.747 0.203 -1.731
H8 -0.889 -2.220 0.070 10.462 -9.446 -8.154
H9 -0.509 -0.906 2.240 4.409 -2.710 6.882
H10 -1.712 -0.045 1.784 -5.327 2.604 1.560
H11 0.423 1.558 1.247 -1.117 -1.309 0.061
H12 0.138 -0.578 -1.337 0.044 -0.039 0.377
H13 -0.660 0.908 -1.339 -0.440 0.639 -0.429
H14 1.701 1.048 -2.283 1.922 0.111 -10.290
H15 1.463 2.346 -0.871 0.091 -3.439 -2.108

# COCCSCOC(C)=O

Energy above the relaxed shape: 4.422 eV

atom x y z Fx Fy Fz
C1 0.769 0.972 -2.913 4.088 3.196 -4.085
O2 0.659 0.542 -1.671 3.904 -0.367 2.973
C3 2.110 0.747 -1.062 -5.281 -1.837 3.363
C4 1.893 0.274 0.458 -0.334 0.066 -2.562
S5 0.983 1.342 1.560 -1.239 -0.124 0.008
C6 -0.762 0.870 1.168 1.878 -0.780 -6.150
O7 -0.997 -0.439 1.470 2.648 -2.218 2.532
C8 -2.216 -0.984 1.374 10.081 -3.268 4.619
C9 -2.306 -2.229 1.963 0.689 -10.016 3.473
O10 -3.017 -0.408 0.942 -12.960 8.222 -6.842
H11 1.554 0.433 -3.606 -1.363 0.433 1.336
H12 1.163 2.150 -3.069 -0.915 -2.510 0.829
H13 -0.135 0.977 -3.389 -2.439 -0.282 -1.227
H14 2.330 1.752 -1.155 0.423 2.017 -0.287
H15 2.841 0.100 -1.417 0.903 -1.195 -1.526
H16 1.439 -0.743 0.361 0.472 0.787 0.511
H17 2.884 0.254 0.850 0.691 -0.443 0.640
H18 -0.831 0.776 -0.124 0.079 1.496 3.623
H19 -1.418 1.561 1.589 -1.085 1.072 0.672
H20 -1.647 -3.089 1.417 -1.099 2.304 0.849
H21 -1.849 -2.406 3.082 -1.182 1.115 -2.700
H22 -3.342 -2.845 1.954 2.038 2.333 -0.046